## Computed heats of reaction (isolated molecules, 298.15 K, ±0.6 kcal/mol)

reaction: type; ΔH (kcal/mol); ΔG (kcal/mol); log10 K
- Cc1cnnc(F)n1 + ClCl (chlorine) ⇌ Cc1nc(F)nnc1Cl + Cl (hydrogen chloride): chlorination of the aromatic ring; -28.1; -27.1; 19.8
- Cc1cnnc(F)n1 + O[N+](=O)[O-] (nitric acid) ⇌ Cc1nc(F)nnc1[N+](=O)[O-] + O (water): nitration of the aromatic ring with nitric acid; -21.7; -19.9; 14.6
- CC(CN)N=[N+]=[N-] + ClCl (chlorine) ⇌ CC(Cl)(CN)N=[N+]=[N-] + Cl (hydrogen chloride): chlorination of a saturated carbon; -32.2; -31.2; 22.9
- CC(CN)N=[N+]=[N-] + C (methane) ⇌ CC (ethane) + [N-]=[N+]=NCCN: exchange of groups with methane; 6.3; 5.3; -3.9
- CC(=O)Oc1nc(N)c[nH]1 + O[N+](=O)[O-] (nitric acid) ⇌ CC(=O)Oc1nc(N)c([N+](=O)[O-])[nH]1 + O (water): nitration of the aromatic ring with nitric acid; -35.6; -33.6; 24.6
- CC(=O)Oc1nc(N)c[nH]1 + ClCl (chlorine) ⇌ CC(=O)Oc1nc(N)c(Cl)[nH]1 + Cl (hydrogen chloride): chlorination of the aromatic ring; -26.4; -25.9; 19.0